Electron affinities of radicals, computed (gas phase, 298.15 K, from a machine-learned potential, ±2 kJ/mol)

radical: anion | electron affinity (kJ/mol)
[CH2]C(=O)OCN=CCC: [CH2-]C(=O)OCN=CCC | 195.1